# Electron affinities of radicals, calculated (gas phase, 298.15 K, machine-learned potential, ±2 kJ/mol)

radical                anion                   electron affinity (kJ/mol)
CP(C)C1SCC1[NH]        CP(C)C1SCC1[NH-]        151
[O]C(=O)CC(O)c1ccco1   O=C([O-])CC(O)c1ccco1   391
O=C(O)[CH]C(O)c1ccco1  O=C(O)[CH-]C(O)c1ccco1  225